# Conformers, calculated (gas phase, atoms numbered as in the SMILES, hydrogens last, machine-learned potential, ±0.1 kcal/mol)

## C=C[C@H]1CCC[C@H](C=O)O1

| conformer | shape | energy above the lowest (kcal/mol) |
| --- | --- | --- |
| 1 | C1-C2-C3-C4 16°; C6-C7-C8-O9 46°; C2 on C3 axial; C8 on C7 equatorial | 0.00 |
| 2 | C1-C2-C3-C4 -144°; C6-C7-C8-O9 50°; C2 on C3 axial; C8 on C7 equatorial | 0.07 |
| 3 | C1-C2-C3-C4 123°; C6-C7-C8-O9 48°; C2 on C3 axial; C8 on C7 equatorial | 0.90 |
| 4 | C1-C2-C3-C4 -145°; C6-C7-C8-O9 -124°; C2 on C3 axial; C8 on C7 equatorial | 2.32 |
| 5 | C1-C2-C3-C4 -128°; C6-C7-C8-O9 80° | 3.66 |

## C=C[C@H]1CCC[C@@H](CN)O1

| conformer | shape | energy above the lowest (kcal/mol) |
| --- | --- | --- |
| 1 | C1-C2-C3-C4 -119°; C6-C7-C8-N9 -175°; C7-C8-N9-H24 -58°; C2 on C3 equatorial; C8 on C7 equatorial | 0.00 |
| 2 | C1-C2-C3-C4 -119°; C6-C7-C8-N9 -179°; C7-C8-N9-H24 65°; C2 on C3 equatorial; C8 on C7 equatorial | 0.05 |
| 3 | C1-C2-C3-C4 113°; C6-C7-C8-N9 -180°; C7-C8-N9-H24 64°; C2 on C3 equatorial; C8 on C7 equatorial | 0.29 |
| 4 | C1-C2-C3-C4 9°; C6-C7-C8-N9 -176°; C7-C8-N9-H24 -177°; C2 on C3 equatorial; C8 on C7 equatorial | 0.70 |
| 5 | C1-C2-C3-C4 -122°; C6-C7-C8-N9 63°; C7-C8-N9-H24 -66°; C2 on C3 equatorial; C8 on C7 equatorial | 0.77 |

## C=C[C@H]1CCC[C@@H](CO)O1

| conformer | shape | energy above the lowest (kcal/mol) |
| --- | --- | --- |
| 1 | C1-C2-C3-C4 -118°; C6-C7-C8-O9 -180°; C7-C8-O9-H24 -48°; C2 on C3 equatorial; C8 on C7 equatorial | 0.00 |
| 2 | C1-C2-C3-C4 9°; C6-C7-C8-O9 179°; C7-C8-O9-H24 -50°; C2 on C3 equatorial; C8 on C7 equatorial | 0.70 |
| 3 | C1-C2-C3-C4 -120°; C6-C7-C8-O9 -63°; C7-C8-O9-H24 -180°; C2 on C3 equatorial; C8 on C7 equatorial | 2.49 |
| 4 | C1-C2-C3-C4 113°; C6-C7-C8-O9 -63°; C7-C8-O9-H24 -179°; C2 on C3 equatorial; C8 on C7 equatorial | 2.78 |
| 5 | C1-C2-C3-C4 11°; C6-C7-C8-O9 -63°; C7-C8-O9-H24 -74°; C2 on C3 equatorial; C8 on C7 equatorial | 3.35 |

## C=C[C@H]1CCC[C@@H](Cc2ccccc2)O1

| conformer | shape | energy above the lowest (kcal/mol) |
| --- | --- | --- |
| 1 | C1-C2-C3-C4 -121°; C6-C7-C8-C9 -64°; C7-C8-C9-C10 102°; C2 on C3 equatorial; C8 on C7 equatorial | 0.00 |
| 2 | C1-C2-C3-C4 -125°; C6-C7-C8-C9 -175°; C7-C8-C9-C10 -89°; C2 on C3 equatorial; C8 on C7 equatorial | 0.14 |
| 3 | C1-C2-C3-C4 112°; C6-C7-C8-C9 -66°; C7-C8-C9-C10 -77°; C2 on C3 equatorial; C8 on C7 equatorial | 0.33 |
| 4 | C1-C2-C3-C4 -121°; C6-C7-C8-C9 52°; C7-C8-C9-C10 -107°; C2 on C3 equatorial; C8 on C7 equatorial | 0.41 |
| 5 | C1-C2-C3-C4 12°; C6-C7-C8-C9 -66°; C7-C8-C9-C10 -77°; C2 on C3 equatorial; C8 on C7 equatorial | 0.75 |

## C=C[C@H]1CCC[C@H](F)O1

| conformer | shape | energy above the lowest (kcal/mol) |
| --- | --- | --- |
| 1 | C1-C2-C3-C4 -118°; C2 on C3 equatorial; F8 on C7 axial | 0.00 |
| 2 | C1-C2-C3-C4 115°; C2 on C3 equatorial; F8 on C7 axial | 0.16 |
| 3 | C1-C2-C3-C4 -122° | 4.08 |
| 4 | C1-C2-C3-C4 112° | 4.13 |
| 5 | C1-C2-C3-C4 -144°; C2 on C3 axial; F8 on C7 equatorial | 4.47 |

## C=C[C@H]1CCC[C@@H](F)O1

| conformer | shape | energy above the lowest (kcal/mol) |
| --- | --- | --- |
| 1 | C1-C2-C3-C4 -120°; C2 on C3 equatorial; F8 on C7 equatorial | 0.00 |
| 2 | C1-C2-C3-C4 115°; C2 on C3 axial; F8 on C7 axial | 0.08 |
| 3 | C1-C2-C3-C4 22°; C2 on C3 axial; F8 on C7 axial | 0.33 |
| 4 | C1-C2-C3-C4 113°; C2 on C3 equatorial; F8 on C7 equatorial | 0.41 |
| 5 | C1-C2-C3-C4 12°; C2 on C3 equatorial; F8 on C7 equatorial | 0.81 |